## Computed effects of one substituent (gas phase, 298.15 K, machine-learned potential, ±2 kJ/mol)

### Bond dissociation enthalpy

substituent: molecule, product, bond dissociation enthalpy (kJ/mol)
chloro: COC(=O)CNS(=O)(=O)c1cccc(Cl)c1, COC(=O)C[N]S(=O)(=O)c1cccc(Cl)c1 + [H], 437.3
cyclopropyl: COC(=O)CNS(=O)(=O)c1cccc(C2CC2)c1, COC(=O)C[N]S(=O)(=O)c1cccc(C2CC2)c1 + [H], 440.5
methyl: COC(=O)CNS(=O)(=O)c1cccc(C)c1, COC(=O)C[N]S(=O)(=O)c1cccc(C)c1 + [H], 440.8
hydroxy: COC(=O)CNS(=O)(=O)c1cccc(O)c1, COC(=O)C[N]S(=O)(=O)c1cccc(O)c1 + [H], 441.4
methoxy: COC(=O)CNS(=O)(=O)c1cccc(OC)c1, COC(=O)C[N]S(=O)(=O)c1cccc(OC)c1 + [H], 441.5
ethyl: CCc1cccc(S(=O)(=O)NCC(=O)OC)c1, CCc1cccc(S(=O)(=O)[N]CC(=O)OC)c1 + [H], 441.7
mercapto: COC(=O)CNS(=O)(=O)c1cccc(S)c1, COC(=O)C[N]S(=O)(=O)c1cccc(S)c1 + [H], 441.8
vinyl: C=Cc1cccc(S(=O)(=O)NCC(=O)OC)c1, C=Cc1cccc(S(=O)(=O)[N]CC(=O)OC)c1 + [H], 441.9
ethynyl: C#Cc1cccc(S(=O)(=O)NCC(=O)OC)c1, C#Cc1cccc(S(=O)(=O)[N]CC(=O)OC)c1 + [H], 442.9
aminomethyl: COC(=O)CNS(=O)(=O)c1cccc(CN)c1, COC(=O)C[N]S(=O)(=O)c1cccc(CN)c1 + [H], 443.1
carbamoyl: COC(=O)CNS(=O)(=O)c1cccc(C(N)=O)c1, COC(=O)C[N]S(=O)(=O)c1cccc(C(N)=O)c1 + [H], 443.3
H: COC(=O)CNS(=O)(=O)c1ccccc1, COC(=O)C[N]S(=O)(=O)c1ccccc1 + [H], 443.4
nitro: COC(=O)CNS(=O)(=O)c1cccc([N+](=O)[O-])c1, COC(=O)C[N]S(=O)(=O)c1cccc([N+](=O)[O-])c1 + [H], 443.4
methylthio: COC(=O)CNS(=O)(=O)c1cccc(SC)c1, COC(=O)C[N]S(=O)(=O)c1cccc(SC)c1 + [H], 443.6
bromo: COC(=O)CNS(=O)(=O)c1cccc(Br)c1, COC(=O)C[N]S(=O)(=O)c1cccc(Br)c1 + [H], 444.1
amino: COC(=O)CNS(=O)(=O)c1cccc(N)c1, COC(=O)C[N]S(=O)(=O)c1cccc(N)c1 + [H], 444.4
fluoro: COC(=O)CNS(=O)(=O)c1cccc(F)c1, COC(=O)C[N]S(=O)(=O)c1cccc(F)c1 + [H], 444.7
acetyl: COC(=O)CNS(=O)(=O)c1cccc(C(C)=O)c1, COC(=O)C[N]S(=O)(=O)c1cccc(C(C)=O)c1 + [H], 444.9
isopropyl: COC(=O)CNS(=O)(=O)c1cccc(C(C)C)c1, COC(=O)C[N]S(=O)(=O)c1cccc(C(C)C)c1 + [H], 445.8
hydroxymethyl: COC(=O)CNS(=O)(=O)c1cccc(CO)c1, COC(=O)C[N]S(=O)(=O)c1cccc(CO)c1 + [H], 448.9

dimethylamino: Cc1cccc(N(C)C)c1, Cc1c[c]cc(N(C)C)c1 + [H], 468.7
tert-butyl: Cc1cccc(C(C)(C)C)c1, Cc1c[c]cc(C(C)(C)C)c1 + [H], 469.3
isopropyl: Cc1cccc(C(C)C)c1, Cc1c[c]cc(C(C)C)c1 + [H], 469.6
methoxy: COc1cccc(C)c1, COc1c[c]cc(C)c1 + [H], 469.7
methyl: Cc1cccc(C)c1, Cc1c[c]cc(C)c1 + [H], 470.0
aminomethyl: Cc1cccc(CN)c1, Cc1c[c]cc(CN)c1 + [H], 470.0
vinyl: C=Cc1cccc(C)c1, C=Cc1c[c]cc(C)c1 + [H], 470.4
mercapto: Cc1cccc(S)c1, Cc1c[c]cc(S)c1 + [H], 470.4
phenyl: Cc1cccc(-c2ccccc2)c1, Cc1c[c]cc(-c2ccccc2)c1 + [H], 470.6
hydroxymethyl: Cc1cccc(CO)c1, Cc1c[c]cc(CO)c1 + [H], 470.6
hydroxy: Cc1cccc(O)c1, Cc1c[c]cc(O)c1 + [H], 470.8
formyl: Cc1cccc(C=O)c1, Cc1c[c]cc(C=O)c1 + [H], 471.5
carbamoyl: Cc1cccc(C(N)=O)c1, Cc1c[c]cc(C(N)=O)c1 + [H], 471.6
ethynyl: C#Cc1cccc(C)c1, C#Cc1c[c]cc(C)c1 + [H], 471.6
methoxycarbonyl: COC(=O)c1cccc(C)c1, COC(=O)c1c[c]cc(C)c1 + [H], 471.9
acetoxy: CC(=O)Oc1cccc(C)c1, CC(=O)Oc1c[c]cc(C)c1 + [H], 472.0
carboxy: Cc1cccc(C(=O)O)c1, Cc1c[c]cc(C(=O)O)c1 + [H], 472.2
methylsulfonyl: Cc1cccc(S(C)(=O)=O)c1, Cc1c[c]cc(S(C)(=O)=O)c1 + [H], 472.8
trifluoromethyl: Cc1cccc(C(F)(F)F)c1, Cc1c[c]cc(C(F)(F)F)c1 + [H], 473.4
nitro: Cc1cccc([N+](=O)[O-])c1, Cc1c[c]cc([N+](=O)[O-])c1 + [H], 474.1

### Proton affinity

substituent: molecule, product, proton affinity (kJ/mol)
nitro: O=C(NC(C(=O)O)[N+](=O)[O-])c1ccccc1, O=C(O)C(NC(=[OH+])c1ccccc1)[N+](=O)[O-], 859.8
hydroxy: O=C(NC(O)C(=O)O)c1ccccc1, O=C(O)C(O)NC(=[OH+])c1ccccc1, 868.1
fluoro: O=C(NC(F)C(=O)O)c1ccccc1, O=C(O)C(F)NC(=[OH+])c1ccccc1, 875.0
trifluoromethyl: O=C(NC(C(=O)O)C(F)(F)F)c1ccccc1, O=C(O)C(NC(=[OH+])c1ccccc1)C(F)(F)F, 881.1
chloro: O=C(NC(Cl)C(=O)O)c1ccccc1, O=C(O)C(Cl)NC(=[OH+])c1ccccc1, 885.8
bromo: O=C(NC(Br)C(=O)O)c1ccccc1, O=C(O)C(Br)NC(=[OH+])c1ccccc1, 887.0
methylsulfonyl: CS(=O)(=O)C(NC(=O)c1ccccc1)C(=O)O, CS(=O)(=O)C(NC(=[OH+])c1ccccc1)C(=O)O, 887.6
mercapto: O=C(NC(S)C(=O)O)c1ccccc1, O=C(O)C(S)NC(=[OH+])c1ccccc1, 893.0
acetyl: CC(=O)C(NC(=O)c1ccccc1)C(=O)O, CC(=O)C(NC(=[OH+])c1ccccc1)C(=O)O, 895.4
carbamoyl: NC(=O)C(NC(=O)c1ccccc1)C(=O)O, NC(=O)C(NC(=[OH+])c1ccccc1)C(=O)O, 896.9
methoxycarbonyl: COC(=O)C(NC(=O)c1ccccc1)C(=O)O, COC(=O)C(NC(=[OH+])c1ccccc1)C(=O)O, 897.0
hydroxymethyl: O=C(NC(CO)C(=O)O)c1ccccc1, O=C(O)C(CO)NC(=[OH+])c1ccccc1, 897.7
carboxy: O=C(NC(C(=O)O)C(=O)O)c1ccccc1, O=C(O)C(NC(=[OH+])c1ccccc1)C(=O)O, 899.8
methyl: CC(NC(=O)c1ccccc1)C(=O)O, CC(NC(=[OH+])c1ccccc1)C(=O)O, 902.1
dimethylamino: CN(C)C(NC(=O)c1ccccc1)C(=O)O, CN(C)C(NC(=[OH+])c1ccccc1)C(=O)O, 903.8
ethyl: CCC(NC(=O)c1ccccc1)C(=O)O, CCC(NC(=[OH+])c1ccccc1)C(=O)O, 913.3
methylthio: CSC(NC(=O)c1ccccc1)C(=O)O, CSC(NC(=[OH+])c1ccccc1)C(=O)O, 914.2
amino: NC(NC(=O)c1ccccc1)C(=O)O, NC(NC(=[OH+])c1ccccc1)C(=O)O, 919.2
acetoxy: CC(=O)OC(NC(=O)c1ccccc1)C(=O)O, CC(=O)OC(NC(=[OH+])c1ccccc1)C(=O)O, 920.2
aminomethyl: NCC(NC(=O)c1ccccc1)C(=O)O, NCC(NC(=[OH+])c1ccccc1)C(=O)O, 949.3